Calculated bond dissociation enthalpies (isolated molecules, 298.15 K, from a machine-learned potential, ±0.019 eV)

CC(C)(C)CC(O)O:

bond: radicals formed, bond dissociation enthalpy (eV)
- O-H: CC(C)(C)CC([O])O + hydrogen atom ([H]), 4.552
- C-H: [CH2]C(C)(C)CC(O)O + hydrogen atom ([H]), 4.428
- C-H: CC(C)(C)[CH]C(O)O + hydrogen atom ([H]), 4.323
- C-O: CC(C)(C)C[CH]O + hydroxyl radical ([OH]), 4.278
- C-H: CC(C)(C)C[C](O)O + hydrogen atom ([H]), 4.115
- C-C: [CH2]C(C)(C)C + O[CH]O, 3.897
- C-C: tert-butyl radical (C[C](C)C) + [CH2]C(O)O, 3.739
- C-C: methyl radical ([CH3]) + C[C](C)CC(O)O, 3.719

CC(C)CC(O)CO:

- O-H: CC(C)CC([O])CO + hydrogen atom ([H]), 4.601
- O-H: CC(C)CC(O)C[O] + hydrogen atom ([H]), 4.565
- C-H: [CH2]C(C)CC(O)CO + hydrogen atom ([H]), 4.411
- C-H: CC(C)[CH]C(O)CO + hydrogen atom ([H]), 4.339
- C-O: CC(C)C[CH]CO + hydroxyl radical ([OH]), 4.224
- C-H: C[C](C)CC(O)CO + hydrogen atom ([H]), 4.198
- C-O: [CH2]C(O)CC(C)C + hydroxyl radical ([OH]), 4.175
- C-H: CC(C)CC(O)[CH]O + hydrogen atom ([H]), 4.112
- C-H: CC(C)C[C](O)CO + hydrogen atom ([H]), 4.036
- C-C: isopropyl radical (C[CH]C) + [CH2]C(O)CO, 3.809
- C-C: methyl radical ([CH3]) + C[CH]CC(O)CO, 3.800
- C-C: [CH2]C(C)C + O[CH]CO, 3.729
- C-C: CC(C)C[CH]O + [CH2]O, 3.691

CC(O)C(F)F:

- C-F: CC(O)[CH]F + fluorine atom ([F]), 5.308
- O-H: CC([O])C(F)F + hydrogen atom ([H]), 4.712
- C-H: [CH2]C(O)C(F)F + hydrogen atom ([H]), 4.473
- C-H: CC(O)[C](F)F + hydrogen atom ([H]), 4.467
- C-O: C[CH]C(F)F + hydroxyl radical ([OH]), 4.195
- C-H: C[C](O)C(F)F + hydrogen atom ([H]), 4.111
- C-C: C[CH]O + F[CH]F, 4.005
- C-C: methyl radical ([CH3]) + O[CH]C(F)F, 3.881

CC(O)C1CC1:

- C-H: CC(O)C1[CH]C1 + hydrogen atom ([H]), 4.723
- C-H: CC(O)[C]1CC1 + hydrogen atom ([H]), 4.671
- O-H: CC([O])C1CC1 + hydrogen atom ([H]), 4.618
- C-H: [CH2]C(O)C1CC1 + hydrogen atom ([H]), 4.462
- C-C: C[CH]O + [CH]1CC1, 4.174
- C-O: C[CH]C1CC1 + hydroxyl radical ([OH]), 4.100
- C-H: C[C](O)C1CC1 + hydrogen atom ([H]), 4.065
- C-C: methyl radical ([CH3]) + O[CH]C1CC1, 3.754

CC(O)C1CCC1:

- O-H: CC([O])C1CCC1 + hydrogen atom ([H]), 4.599
- C-H: [CH2]C(O)C1CCC1 + hydrogen atom ([H]), 4.449
- C-H: CC(O)C1[CH]CC1 + hydrogen atom ([H]), 4.350
- C-H: CC(O)C1C[CH]C1 + hydrogen atom ([H]), 4.335
- C-H: CC(O)[C]1CCC1 + hydrogen atom ([H]), 4.320
- C-O: C[CH]C1CCC1 + hydroxyl radical ([OH]), 4.137
- C-H: C[C](O)C1CCC1 + hydrogen atom ([H]), 4.075
- C-C: C[CH]O + [CH]1CCC1, 3.801
- C-C: methyl radical ([CH3]) + O[CH]C1CCC1, 3.751

CC(O)C=O:

- O-H: CC([O])C=O + hydrogen atom ([H]), 4.678
- C-H: [CH2]C(O)C=O + hydrogen atom ([H]), 4.441
- C-H: CC(O)[C]=O + hydrogen atom ([H]), 3.955
- C-O: C[CH]C=O + hydroxyl radical ([OH]), 3.760
- C-C: C[CH]O + formyl radical ([CH]=O), 3.512
- C-H: C[C](O)C=O + hydrogen atom ([H]), 3.300
- C-C: methyl radical ([CH3]) + O=C[CH]O, 3.087